**Computed proton affinities (isolated molecules, 298.15 K, ±2 kJ/mol)**

**Cc1cc(CN)n[nH]1**

ion formed            atom  proton affinity (kJ/mol)
Cc1cc(CN)[nH+][nH]1   N     956.8
Cc1cc(C[NH3+])n[nH]1  N     955.7

**N#Cc1nccc(F)n1**

ion formed          atom  proton affinity (kJ/mol)
N#Cc1nc(F)cc[nH+]1  N     815.5
N#Cc1nccc(F)[nH+]1  N     789.5
[NH+]#Cc1nccc(F)n1  N     770.1

**CC#CC1CC1C(C)=O**

ion formed           atom  proton affinity (kJ/mol)
CC#CC1CC1C(C)=[OH+]  O     876.8